**Computed conformers (gas phase, atoms numbered as in the SMILES, hydrogens last, from a machine-learned potential, ±0.1 kcal/mol)**

CC(=O)OCC(=O)O/N=C/CCO

conformer: shape | energy above the lowest (kcal/mol)
1: C1-C2-O4-C5 172°; C2-O4-C5-C6 -75°; O4-C5-C6-O7 0°; C5-C6-O8-N9 2°; C6-O8-N9-C10 -176° | 0.00
2: C1-C2-O4-C5 173°; C2-O4-C5-C6 -76°; O4-C5-C6-O7 0°; C5-C6-O8-N9 3°; C6-O8-N9-C10 -173° | 0.76
3: C1-C2-O4-C5 180°; C2-O4-C5-C6 -180°; O4-C5-C6-O7 -176°; C5-C6-O8-N9 176°; C6-O8-N9-C10 163°; hydrogen bond O13-H···N9 2.21 Å | 0.84
4: C1-C2-O4-C5 175°; C2-O4-C5-C6 -74°; O4-C5-C6-O7 -4°; C5-C6-O8-N9 178°; C6-O8-N9-C10 177° | 1.17

CC(=O)N[C@H]1CCC[C@H](CN)N1

1: C1-C2-N4-C5 -178°; C2-N4-C5-C6 174°; C8-C9-C10-N11 -61°; C9-C10-N11-H27 69°; N4 on C5 axial; C10 on C9 equatorial | 0.00
2: C1-C2-N4-C5 178°; C2-N4-C5-C6 176°; C8-C9-C10-N11 64°; C9-C10-N11-H27 -78°; N4 on C5 axial; C10 on C9 equatorial | 0.45
3: C1-C2-N4-C5 175°; C2-N4-C5-C6 79°; C8-C9-C10-N11 177°; C9-C10-N11-H27 -80°; N4 on C5 axial; C10 on C9 equatorial | 1.00
4: C1-C2-N4-C5 -177°; C2-N4-C5-C6 95°; C8-C9-C10-N11 -57°; C9-C10-N11-H27 -56°; N4 on C5 axial; C10 on C9 equatorial | 2.58
5: C1-C2-N4-C5 173°; C2-N4-C5-C6 72°; C8-C9-C10-N11 174°; C9-C10-N11-H27 -69°; N4 on C5 axial; C10 on C9 equatorial | 3.20

CC(=O)N[C@H]1CCC[C@@H](CN)N1

1: C1-C2-N4-C5 -175°; C2-N4-C5-C6 83°; C8-C9-C10-N11 -177°; C9-C10-N11-H27 -166°; N4 on C5 equatorial; C10 on C9 equatorial | 0.00
2: C1-C2-N4-C5 -173°; C2-N4-C5-C6 83°; C8-C9-C10-N11 174°; C9-C10-N11-H27 -93°; N4 on C5 equatorial; C10 on C9 equatorial | 1.13
3: C1-C2-N4-C5 -173°; C2-N4-C5-C6 83°; C8-C9-C10-N11 60°; C9-C10-N11-H27 45°; N4 on C5 equatorial; C10 on C9 equatorial | 1.62
4: C1-C2-N4-C5 171°; C2-N4-C5-C6 72°; C8-C9-C10-N11 -175°; C9-C10-N11-H27 69°; N4 on C5 equatorial; C10 on C9 equatorial | 2.87
5: C1-C2-N4-C5 -175°; C2-N4-C5-C6 -71°; C8-C9-C10-N11 68°; C9-C10-N11-H27 -55°; N4 on C5 equatorial; C10 on C9 equatorial; hydrogen bond N12-H···O3 2.21 Å | 3.55

CCc1c(O[C@H](C)CN[C@@H]2CCCCCN2)noc1NC

1: C1-C2-C3-C4 -75°; C3-C4-O5-C6 179°; C4-O5-C6-C7 -81°; O5-C6-C8-N9 -173°; C6-C8-N9-C10 -170° | 0.00
2: C1-C2-C3-C4 77°; C3-C4-O5-C6 -179°; C4-O5-C6-C7 -80°; O5-C6-C8-N9 -62°; C6-C8-N9-C10 168° | 1.66
3: C1-C2-C3-C4 -81°; C3-C4-O5-C6 -176°; C4-O5-C6-C7 -161°; O5-C6-C8-N9 64°; C6-C8-N9-C10 -161° | 1.82
4: C1-C2-C3-C4 70°; C3-C4-O5-C6 -178°; C4-O5-C6-C7 -83°; O5-C6-C8-N9 -55°; C6-C8-N9-C10 -61° | 2.13
5: C1-C2-C3-C4 -91°; C3-C4-O5-C6 -178°; C4-O5-C6-C7 -88°; O5-C6-C8-N9 -79°; C6-C8-N9-C10 70° | 3.37

C=C[C@H](CN)C[C@H](F)C=C

1: C1-C2-C3-C4 -122°; C2-C3-C4-N5 175°; C3-C4-N5-H17 175°; C2-C3-C6-C7 -67°; C3-C6-C7-F8 -62° | 0.00
2: C1-C2-C3-C4 -119°; C2-C3-C4-N5 173°; C3-C4-N5-H17 -55°; C2-C3-C6-C7 -66°; C3-C6-C7-F8 -60° | 0.36
3: C1-C2-C3-C4 -117°; C2-C3-C4-N5 65°; C3-C4-N5-H17 -60°; C2-C3-C6-C7 -64°; C3-C6-C7-F8 -59° | 0.45
4: C1-C2-C3-C4 -111°; C2-C3-C4-N5 64°; C3-C4-N5-H17 -60°; C2-C3-C6-C7 -180°; C3-C6-C7-F8 179° | 1.04
5: C1-C2-C3-C4 -116°; C2-C3-C4-N5 -180°; C3-C4-N5-H17 -65°; C2-C3-C6-C7 81°; C3-C6-C7-F8 -57° | 1.16

C=C[C@H](CN)C[C@@H](F)C=C

1: C1-C2-C3-C4 -111°; C2-C3-C4-N5 65°; C3-C4-N5-H17 -61°; C2-C3-C6-C7 -62°; C3-C6-C7-F8 175° | 0.00
2: C1-C2-C3-C4 -114°; C2-C3-C4-N5 176°; C3-C4-N5-H17 79°; C2-C3-C6-C7 -61°; C3-C6-C7-F8 175° | 0.93
3: C1-C2-C3-C4 -120°; C2-C3-C4-N5 -64°; C3-C4-N5-H17 163°; C2-C3-C6-C7 -61°; C3-C6-C7-F8 177° | 1.66
4: C1-C2-C3-C4 -118°; C2-C3-C4-N5 173°; C3-C4-N5-H17 -177°; C2-C3-C6-C7 -165°; C3-C6-C7-F8 56° | 2.00
5: C1-C2-C3-C4 -119°; C2-C3-C4-N5 -180°; C3-C4-N5-H17 66°; C2-C3-C6-C7 66°; C3-C6-C7-F8 72° | 2.11